**Enthalpies of isomers of C8H17NOSi (computed, isolated molecules, 298.15 K, ±0.9 kJ/mol)**

{"isomer": "CN(/C=C/C=O)C[Si](C)(C)C", "enthalpy_above_the_lowest_of_these_kj_per_mol": 0.0}
{"isomer": "CN(/C=C\\C=O)C[Si](C)(C)C", "enthalpy_above_the_lowest_of_these_kj_per_mol": 17.6}